Calculated tautomers (gas phase, 298.15 K, ±0.02 eV)

tautomer A: tautomer B; ΔH (A to B) (eV); ΔG (A to B) (eV)
- C#CC(N)C(=O)OCCO: C#CC(=N)C(O)OCCO; 0.700; 0.691
- C#CC(N)C(=O)OCCO: C#CC(N)=C(O)OCCO; 0.779; 0.789
- C#CC(N)C(=O)OCCc1ccccc1: C#CC(N)=C(O)OCCc1ccccc1; 0.748; 0.767
- C#CC(N)C(=O)OCCc1ccccc1: C#CC(=N)C(O)OCCc1ccccc1; 0.714; 0.750
- C#CC(N)C(=O)OCN: C#CC(=N)C(O)OCN; 0.724; 0.732
- C#CC(N)C(=O)OCN: C#CC(N)=C(O)OCN; 0.754; 0.766